# Calculated tautomers (gas phase, 298.15 K, ±0.016 eV)

tautomer A	tautomer B	ΔH (A to B) (eV)	ΔG (A to B) (eV)
COC(O)C=CO	COC(O)CC=O	-0.276	-0.284
COCC(O)C=CO	COCC(O)CC=O	-0.311	-0.331
CS(=O)C(O)C=CO	CS(=O)C(O)CC=O	-0.197	-0.224
CSC(O)C=CO	CSC(O)CC=O	-0.381	-0.371
N#CCC(O)C=CO	N#CCC(O)CC=O	-0.411	-0.418
NC(=O)C(O)C=CO	NC(=O)C(O)CC=O	-0.359	-0.382
NC(O)C(=O)C=CO	NC(=O)C(O)CC=O	-0.585	-0.613
N=C(O)C(O)CC=O	NC(=O)C(O)CC=O	-0.545	-0.586
NC(O)=C(O)CC=O	NC(=O)C(O)CC=O	-1.081	-1.084